Computed geometry (isolated molecules, Å, at the energy minimum):

21
C9H9NO2
H 1.593 1.534 -0.812
C 0.584 1.353 -0.464
H -3.496 3.316 0.349
N -1.709 5.763 -0.731
H -0.712 -0.259 0.280
H -2.052 1.397 0.332
H 2.191 -0.832 -0.487
C 1.570 -4.558 0.496
H 0.769 -4.960 -0.118
H 1.276 -4.609 1.541
C -0.269 2.401 -0.430
C 1.180 -0.996 -0.141
C 0.277 -0.005 -0.077
C -2.472 3.408 0.019
C 0.808 -2.365 0.265
C -1.646 2.342 0.002
O 1.847 -3.203 0.124
H 0.096 3.369 -0.750
H 2.493 -5.099 0.329
C -2.050 4.708 -0.395
O -0.277 -2.705 0.669

Structure: COC(=O)/C=C/C=C\C=C/C#N